Tautomers (computed, gas phase, 298.15 K, ±0.4 kcal/mol)

tautomer A: tautomer B; ΔH (A to B) (kcal/mol); ΔG (A to B) (kcal/mol)
COC(C)CC=[N+]([O-])O: COC(C)CC[N+](=O)[O-]; -12.0; -11.6
COCCC(C)=[N+]([O-])O: COCCC(C)[N+](=O)[O-]; -11.6; -10.8
C=C(O)CCC(C)SC: CSC(C)CCC(C)=O; -12.0; -12.4
CSC(C)CC=C(C)O: CSC(C)CCC(C)=O; -10.3; -10.8
CSC(C)CC=C(N)O: CSC(C)CCC(N)=O; -21.8; -22.0
CSC(C)CCC(=N)O: CSC(C)CCC(N)=O; -13.0; -12.6
CSC(C)CC=[N+]([O-])O: CSC(C)CC[N+](=O)[O-]; -11.3; -10.9
CSCCC(C)=CO: CSCCC(C)C=O; -6.5; -6.3